# Tautomers, calculated (gas phase, 298.15 K, ±1.5 kJ/mol)

tautomer A	tautomer B	ΔH (A to B) (kJ/mol)	ΔG (A to B) (kJ/mol)	B at equilibrium (%)
CCC1=COC(=S)C1	CCc1coc(S)c1	-15.5	-18.3	>99
CC1OC(=N)CC1=N	Cc1oc(N)cc1N	4.9	2.5	27
CC1=C(N)CC(=N)O1	Cc1oc(N)cc1N	-4.3	-6.5	93
CC1OC(=N)C=C1N	Cc1oc(N)cc1N	24.3	19.5	<1
CC1OC(N)=CC1=N	Cc1oc(N)cc1N	12.0	7.7	4
N=C1OC(CO)=CC1O	Nc1oc(CO)cc1O	-19.0	-19.2	>99
C#CC1=NOC(=O)C1	C#Cc1cc(O)on1	20.2	20.8	<1
C#Cc1cc(=O)o[nH]1	C#Cc1cc(O)on1	1.6	1.1	39